Conformers of CN(C)CO[C@H]1C[C@H](F)C[C@@H](Cl)O1 (computed, isolated molecules, atoms numbered as in the SMILES, hydrogens last, machine-learned potential, ±0.1 kcal/mol)

conformer: shape | energy above the lowest (kcal/mol)
1: C1-N2-C4-O5 -66°; N2-C4-O5-C6 -171°; C4-O5-C6-C7 173°; O5 on C6 equatorial; F9 on C8 axial; Cl12 on C11 equatorial | 0.00
2: C1-N2-C4-O5 62°; N2-C4-O5-C6 129°; C4-O5-C6-C7 169°; O5 on C6 equatorial; F9 on C8 axial; Cl12 on C11 equatorial | 0.31
3: C1-N2-C4-O5 62°; N2-C4-O5-C6 -173°; C4-O5-C6-C7 167° | 0.47
4: C1-N2-C4-O5 -65°; N2-C4-O5-C6 -177°; C4-O5-C6-C7 172° | 2.23